Bond dissociation enthalpies (computed, gas phase, 298.15 K, from a machine-learned potential, ±1.9 kJ/mol):

**CC(C)(C)COCC=O**

bond	radicals formed	bond dissociation enthalpy (kJ/mol)
C-C	methyl radical ([CH3]) + C[C](C)COCC=O	370
C-C	tert-butyl radical (C[C](C)C) + [CH2]OCC=O	356
C-O	[CH2]C(C)(C)C + [O]CC=O	366
C-O	CC(C)(C)C[O] + [CH2]C=O	319
C-C	[CH2]OCC(C)(C)C + formyl radical ([CH]=O)	328
C-H	[CH2]C(C)(C)COCC=O + hydrogen atom ([H])	429
C-H	CC(C)(C)[CH]OCC=O + hydrogen atom ([H])	402
C-H	CC(C)(C)CO[CH]C=O + hydrogen atom ([H])	346
C-H	CC(C)(C)COC[C]=O + hydrogen atom ([H])	371

**C=CCC(F)CO**

bond	radicals formed	bond dissociation enthalpy (kJ/mol)
C-C	vinyl radical ([CH]=C) + [CH2]C(F)CO	423
C-C	allyl radical ([CH2]C=C) + OC[CH]F	327
C-F	C=CC[CH]CO + fluorine atom ([F])	484
C-C	C=CC[CH]F + [CH2]O	374
C-O	[CH2]C(F)CC=C + hydroxyl radical ([OH])	402
C-H	[CH]=CCC(F)CO + hydrogen atom ([H])	465
C-H	C=[C]CC(F)CO + hydrogen atom ([H])	453
C-H	C=C[CH]C(F)CO + hydrogen atom ([H])	362
C-H	C=CC[C](F)CO + hydrogen atom ([H])	419
C-H	C=CCC(F)[CH]O + hydrogen atom ([H])	401
O-H	C=CCC(F)C[O] + hydrogen atom ([H])	446